Calculated geometry (isolated molecules, Å, at the energy minimum):

**CC(=O)[C@@H]1[C@@H](CCO)CC[C@]2(C(C)C)C[C@@H]([N+](=O)[O-])SC[C@@H]12, C16H27NO4S**

49
C16H27NO4S
C 1.320 -2.610 2.442
C 0.968 -1.149 2.390
O 0.876 -0.475 3.393
C 0.729 -0.532 1.014
C 1.853 0.487 0.745
C 3.248 -0.141 0.754
C 3.519 -1.130 -0.362
O 4.799 -1.697 -0.111
C 1.580 1.284 -0.528
C 0.219 1.960 -0.466
C -0.960 0.995 -0.252
C -1.324 0.166 -1.528
C -1.379 1.033 -2.788
C -0.504 -1.086 -1.859
C -2.160 1.904 0.100
C -3.459 1.249 0.571
N -4.280 0.754 -0.634
O -4.589 -0.418 -0.718
O -4.573 1.622 -1.443
S -3.287 0.041 1.863
C -1.783 -0.815 1.339
C -0.650 0.156 1.010
H 0.506 -3.194 2.008
H 1.495 -2.920 3.468
H 2.208 -2.801 1.836
H 0.770 -1.327 0.272
H 1.815 1.191 1.583
H 3.428 -0.648 1.704
H 3.994 0.653 0.687
H 3.508 -0.627 -1.333
H 2.756 -1.915 -0.384
H 5.028 -2.271 -0.842
H 2.358 2.043 -0.639
H 1.649 0.644 -1.407
H 0.048 2.566 -1.355
H 0.233 2.654 0.381
H -2.331 -0.217 -1.366
H -1.861 0.475 -3.591
H -0.376 1.296 -3.127
H -1.945 1.952 -2.649
H 0.549 -0.874 -2.033
H -0.577 -1.854 -1.092
H -0.903 -1.518 -2.778
H -1.854 2.551 0.924
H -2.405 2.556 -0.738
H -4.106 2.028 0.971
H -2.014 -1.486 0.513
H -1.532 -1.423 2.209
H -0.603 0.866 1.844

Rotational constants (GHz): 0.457, 0.179, 0.152

**CC(=O)[C@@H]1[C@@H](CCO)CC[C@]2(C(C)C)C[C@@H]([N+](=O)[O-])SC[C@H]12, C16H27NO4S**

49
C16H27NO4S
C -0.519 1.800 -2.970
C -1.102 1.802 -1.581
O -1.652 2.781 -1.119
C -0.857 0.552 -0.748
C -1.944 0.299 0.307
C -3.306 -0.096 -0.276
C -3.998 0.870 -1.213
O -3.385 0.754 -2.498
C -1.536 -0.832 1.261
C -0.113 -0.741 1.794
C 0.938 -0.571 0.685
C 0.952 -1.827 -0.242
C 1.467 -3.088 0.455
C 1.730 -1.632 -1.545
C 2.334 -0.439 1.321
C 2.541 0.815 2.153
N 3.914 0.735 2.761
O 4.033 -0.039 3.699
O 4.808 1.404 2.275
S 2.402 2.323 1.184
C 0.697 1.986 0.686
C 0.565 0.694 -0.128
H -0.710 2.754 -3.453
H 0.557 1.626 -2.925
H -0.963 0.989 -3.545
H -0.834 -0.293 -1.441
H -2.070 1.224 0.877
H -3.977 -0.281 0.567
H -3.205 -1.049 -0.805
H -3.914 1.894 -0.843
H -5.056 0.608 -1.288
H -3.696 1.480 -3.042
H -2.235 -0.848 2.100
H -1.672 -1.786 0.744
H 0.115 -1.626 2.390
H -0.053 0.102 2.485
H -0.083 -2.028 -0.522
H 0.985 -3.265 1.415
H 1.271 -3.955 -0.176
H 2.544 -3.045 0.618
H 1.767 -2.575 -2.089
H 1.270 -0.896 -2.203
H 2.760 -1.323 -1.362
H 3.104 -0.444 0.546
H 2.503 -1.295 1.977
H 1.873 0.845 3.011
H 0.417 2.849 0.086
H 0.051 1.999 1.563
H 1.282 0.790 -0.946

Rotational constants (GHz): 0.454, 0.171, 0.153

**CC(=O)[C@@H]1[C@@H](CN)[C@H]1O[C@@]1(Br)C[C@@H](C)CCCO1, C13H22BrNO3**

40
C13H22BrNO3
C -3.508 2.735 0.845
C -2.162 2.856 0.183
O -1.997 3.492 -0.839
C -1.033 2.152 0.840
C 0.356 2.778 0.763
C 1.267 2.669 1.952
N 2.642 2.902 1.521
C 0.039 1.586 -0.055
O 0.566 0.349 0.373
C 1.075 -0.464 -0.587
Br 2.805 0.446 -1.327
C 1.542 -1.761 0.056
C 0.458 -2.839 0.215
C -0.845 -2.328 0.821
C 0.246 -3.619 -1.087
C -0.332 -2.831 -2.257
C 0.443 -1.575 -2.602
O 0.202 -0.557 -1.622
H -3.791 1.684 0.911
H -3.451 3.118 1.865
H -4.252 3.287 0.281
H -1.246 1.576 1.731
H 0.401 3.706 0.209
H 1.000 3.441 2.675
H 1.110 1.698 2.433
H 3.274 2.846 2.308
H 2.921 2.188 0.859
H -0.099 1.691 -1.119
H 2.366 -2.169 -0.525
H 1.948 -1.473 1.025
H 0.885 -3.556 0.922
H -0.664 -1.857 1.787
H -1.538 -3.156 0.969
H -1.326 -1.590 0.181
H 1.210 -4.038 -1.392
H -0.409 -4.468 -0.879
H -0.350 -3.471 -3.142
H -1.366 -2.542 -2.058
H 0.095 -1.150 -3.540
H 1.516 -1.754 -2.689

Rotational constants (GHz): 0.391, 0.256, 0.196

**CC(=O)[C@@H]1[C@H](CN)[C@@H]1O[C@@]1(Br)C[C@H](C)CCCO1, C13H22BrNO3**

40
C13H22BrNO3
C 0.029 0.153 -4.117
C 0.861 0.776 -3.030
O 1.961 0.358 -2.740
C 0.215 1.940 -2.337
C 0.550 2.357 -0.922
C 1.654 1.709 -0.113
N 3.008 2.118 -0.460
C -0.733 1.643 -1.211
O -0.828 0.269 -0.910
C -1.482 -0.045 0.246
Br -3.511 0.268 -0.085
C -1.335 -1.532 0.499
C -0.002 -1.905 1.160
C 0.350 -3.344 0.799
C -0.084 -1.758 2.680
C -0.264 -0.335 3.199
C -1.417 0.428 2.578
O -1.095 0.801 1.232
H 0.592 -0.632 -4.613
H -0.877 -0.257 -3.671
H -0.278 0.910 -4.839
H -0.121 2.708 -3.022
H 0.434 3.419 -0.738
H 1.475 1.944 0.937
H 1.597 0.629 -0.212
H 3.202 1.809 -1.404
H 3.091 3.126 -0.446
H -1.683 2.155 -1.150
H -1.436 -2.007 -0.476
H -2.162 -1.885 1.112
H 0.782 -1.248 0.775
H -0.435 -4.025 1.133
H 1.283 -3.648 1.273
H 0.462 -3.461 -0.279
H 0.823 -2.175 3.123
H -0.914 -2.380 3.033
H 0.645 0.244 3.027
H -0.422 -0.365 4.280
H -1.579 1.369 3.098
H -2.354 -0.131 2.593

Rotational constants (GHz): 0.380, 0.266, 0.215